# Conformers (computed, isolated molecules, atoms numbered as in the SMILES, hydrogens last, from a machine-learned potential, ±0.004 eV)

## C=CCO/C=C/c1cccs1

conformer: shape, energy above the lowest (eV)
1: C1-C2-C3-O4 0°; C2-C3-O4-C5 -180°; C3-O4-C5-C6 0°; C5-C6-C7-C8 179°, 0.000
2: C1-C2-C3-O4 -135°; C2-C3-O4-C5 77°; C3-O4-C5-C6 -1°; C5-C6-C7-C8 180°, 0.027
3: C1-C2-C3-O4 126°; C2-C3-O4-C5 178°; C3-O4-C5-C6 1°; C5-C6-C7-C8 -1°, 0.046
4: C1-C2-C3-O4 123°; C2-C3-O4-C5 80°; C3-O4-C5-C6 -1°; C5-C6-C7-C8 -179°, 0.049
5: C1-C2-C3-O4 1°; C2-C3-O4-C5 82°; C3-O4-C5-C6 -6°; C5-C6-C7-C8 -30°, 0.053

## C=CCO/C=C\c1cccs1

1: C1-C2-C3-O4 -125°; C2-C3-O4-C5 70°; C3-O4-C5-C6 178°; C5-C6-C7-C8 2°, 0.000
2: C1-C2-C3-O4 -124°; C2-C3-O4-C5 72°; C3-O4-C5-C6 -172°; C5-C6-C7-C8 -1°, 0.000
3: C1-C2-C3-O4 -4°; C2-C3-O4-C5 169°; C3-O4-C5-C6 169°; C5-C6-C7-C8 -2°, 0.016
4: C1-C2-C3-O4 124°; C2-C3-O4-C5 170°; C3-O4-C5-C6 172°; C5-C6-C7-C8 0°, 0.020
5: C1-C2-C3-O4 125°; C2-C3-O4-C5 178°; C3-O4-C5-C6 180°; C5-C6-C7-C8 0°, 0.021

## COC(=O)c1nc2ccc(O)cc2[nH]1

1: C1-O2-C3-O4 0°; O2-C3-C5-N6 0°; C9-C10-O11-H20 0°, 0.000
2: C1-O2-C3-O4 0°; O2-C3-C5-N6 0°; C9-C10-O11-H20 180°, 0.010
3: C1-O2-C3-O4 0°; O2-C3-C5-N6 180°; C9-C10-O11-H20 -1°, 0.086
4: C1-O2-C3-O4 0°; O2-C3-C5-N6 180°; C9-C10-O11-H20 -180°, 0.101
5: C1-O2-C3-O4 -179°; O2-C3-C5-N6 1°; C9-C10-O11-H20 2°, 0.227